Conformers, computed (isolated molecules, atoms numbered as in the SMILES, hydrogens last, ±0.004 eV)

**O=C(CBr)C(=O)CB(O)O**

conformer	shape	energy above the lowest (eV)
1	O1-C2-C3-Br4 108°; O1-C2-C5-O6 148°; C2-C5-C7-B8 78°; C5-C7-B8-O9 125°; C7-B8-O9-H15 178°; hydrogen bond O10-H···O1 1.90 Å	0.000
2	O1-C2-C3-Br4 106°; O1-C2-C5-O6 152°; C2-C5-C7-B8 80°; C5-C7-B8-O9 119°; C7-B8-O9-H15 -3°; hydrogen bond O10-H···O1 1.94 Å	0.110
3	O1-C2-C3-Br4 -104°; O1-C2-C5-O6 -159°; C2-C5-C7-B8 -60°; C5-C7-B8-O9 -37°; C7-B8-O9-H15 179°	0.202
4	O1-C2-C3-Br4 102°; O1-C2-C5-O6 170°; C2-C5-C7-B8 -65°; C5-C7-B8-O9 -14°; C7-B8-O9-H15 178°	0.225

**C[Si](C)(C)NC(=O)NBr**

conformer	shape	energy above the lowest (eV)
1	C1-Si2-N5-C6 -179°; Si2-N5-C6-O7 0°; N5-C6-N8-Br9 -32°	0.000
2	C1-Si2-N5-C6 -60°; Si2-N5-C6-O7 -1°; N5-C6-N8-Br9 167°	0.120
3	C1-Si2-N5-C6 68°; Si2-N5-C6-O7 155°; N5-C6-N8-Br9 -171°	0.200
4	C1-Si2-N5-C6 83°; Si2-N5-C6-O7 140°; N5-C6-N8-Br9 -71°	0.262

**CC(C)N1CCO[C@@H](N(C)C)C1**

conformer	shape	energy above the lowest (eV)
1	C1-C2-N4-C5 162°; O7-C8-N9-C10 59°; C2 on N4 equatorial; N9 on C8 equatorial	0.000
2	C1-C2-N4-C5 71°; O7-C8-N9-C10 -67°; C2 on N4 equatorial; N9 on C8 equatorial	0.001
3	C1-C2-N4-C5 71°; O7-C8-N9-C10 178°; C2 on N4 equatorial; N9 on C8 equatorial	0.097
4	C1-C2-N4-C5 163°; O7-C8-N9-C10 -59°; C2 on N4 equatorial; N9 on C8 equatorial	0.098
5	C1-C2-N4-C5 179°; O7-C8-N9-C10 65°; C2 on N4 equatorial; N9 on C8 equatorial	0.131

**COc1ccc([C@@H]2CC[C@H]2C(F)F)cc1**

conformer	shape	energy above the lowest (eV)
1	C1-O2-C3-C4 -180°; C5-C6-C7-C8 51°; C9-C10-C11-F12 -67°	0.000
2	C1-O2-C3-C4 -1°; C5-C6-C7-C8 48°; C9-C10-C11-F12 -67°	0.007
3	C1-O2-C3-C4 179°; C5-C6-C7-C8 142°; C9-C10-C11-F12 175°	0.035
4	C1-O2-C3-C4 0°; C5-C6-C7-C8 125°; C9-C10-C11-F12 -66°	0.038
5	C1-O2-C3-C4 179°; C5-C6-C7-C8 40°; C9-C10-C11-F12 52°	0.075

**CC(C)COC(=N)C[Si](C)(C)C**

conformer	shape	energy above the lowest (eV)
1	C1-C2-C4-O5 62°; C2-C4-O5-C6 180°; C4-O5-C6-N7 1°; O5-C6-C8-Si9 87°; C6-C8-Si9-C10 66°	0.000
2	C1-C2-C4-O5 61°; C2-C4-O5-C6 84°; C4-O5-C6-N7 -3°; O5-C6-C8-Si9 68°; C6-C8-Si9-C10 -80°	0.001
3	C1-C2-C4-O5 -63°; C2-C4-O5-C6 180°; C4-O5-C6-N7 -1°; O5-C6-C8-Si9 -88°; C6-C8-Si9-C10 178°	0.002
4	C1-C2-C4-O5 177°; C2-C4-O5-C6 -84°; C4-O5-C6-N7 -1°; O5-C6-C8-Si9 82°; C6-C8-Si9-C10 59°	0.018
5	C1-C2-C4-O5 -64°; C2-C4-O5-C6 109°; C4-O5-C6-N7 -5°; O5-C6-C8-Si9 87°; C6-C8-Si9-C10 175°	0.057

**CS[C@@H]1N[C@@H](C)[C@H](CO)C[C@H]1S(N)(=O)=O**

conformer	shape	energy above the lowest (eV)
1	C1-S2-C3-N4 -59°; C5-C7-C8-O9 71°; C7-C8-O9-H28 73°; C10-C11-S12-N13 63°; C11-S12-N13-H32 43°; S2 on C3 axial; C6 on C5 equatorial; C8 on C7 equatorial; S12 on C11 axial; hydrogen bond N13-H···N4 2.29 Å	0.000
2	C1-S2-C3-N4 -56°; C5-C7-C8-O9 77°; C7-C8-O9-H28 172°; C10-C11-S12-N13 -167°; C11-S12-N13-H32 106°; S2 on C3 axial; C6 on C5 equatorial; C8 on C7 equatorial; S12 on C11 axial	0.014
3	C1-S2-C3-N4 -156°; C5-C7-C8-O9 74°; C7-C8-O9-H28 174°; C10-C11-S12-N13 54°; C11-S12-N13-H32 71°; S2 on C3 axial; C6 on C5 equatorial; C8 on C7 equatorial; S12 on C11 axial	0.022
4	C1-S2-C3-N4 -155°; C5-C7-C8-O9 -57°; C7-C8-O9-H28 -177°; C10-C11-S12-N13 -71°; C11-S12-N13-H32 126°; S2 on C3 axial; C6 on C5 equatorial; C8 on C7 equatorial; S12 on C11 axial	0.032
5	C1-S2-C3-N4 -69°; C5-C7-C8-O9 60°; C7-C8-O9-H28 68°; C10-C11-S12-N13 -164°; C11-S12-N13-H32 74°; S2 on C3 equatorial; C6 on C5 axial; C8 on C7 axial; S12 on C11 equatorial	0.050